Relaxed molecules, calculated positions (Å). Atoms in the order of the SMILES, hydrogens last

## CC(C)(C)c1ccc(C(C)(C)C)[nH]1

atom x y z
C1 2.404 2.170 1.778
C2 2.076 0.823 1.142
C3 2.198 -0.274 2.206
C4 3.076 0.546 0.015
C5 0.677 0.858 0.594
C6 -0.274 1.849 0.577
C7 -1.430 1.332 -0.080
C8 -1.160 0.037 -0.450
C9 -1.985 -0.993 -1.168
C10 -3.354 -0.406 -1.496
C11 -1.293 -1.406 -2.472
C12 -2.171 -2.228 -0.281
N13 0.123 -0.234 -0.033
H14 2.334 2.974 1.046
H15 1.720 2.391 2.598
H16 3.419 2.154 2.174
H17 1.494 -0.099 3.020
H18 3.208 -0.290 2.616
H19 1.993 -1.261 1.788
H20 2.890 -0.419 -0.458
H21 3.009 1.316 -0.754
H22 4.094 0.533 0.406
H23 -0.160 2.837 0.987
H24 -2.353 1.855 -0.257
H25 -3.883 -0.115 -0.589
H26 -3.958 -1.146 -2.022
H27 -3.259 0.472 -2.135
H28 -1.894 -2.149 -2.999
H29 -0.313 -1.844 -2.283
H30 -1.157 -0.543 -3.123
H31 -2.784 -2.972 -0.792
H32 -1.215 -2.695 -0.037
H33 -2.662 -1.957 0.655
H34 0.593 -1.109 -0.171

## CC(C)(C)C/C=C/CON=O

atom x y z
C1 0.914 -2.788 -0.556
C2 0.531 -1.456 0.084
C3 0.132 -1.697 1.538
C4 1.721 -0.505 0.027
C5 -0.653 -0.873 -0.713
C6 -1.155 0.443 -0.212
C7 -1.123 1.579 -0.909
C8 -1.629 2.875 -0.375
O9 -0.585 3.870 -0.341
N10 0.122 3.749 0.876
O11 1.016 4.507 0.919
H12 1.753 -3.242 -0.025
H13 1.207 -2.651 -1.597
H14 0.078 -3.489 -0.529
H15 0.949 -2.178 2.078
H16 -0.742 -2.348 1.601
H17 -0.097 -0.763 2.052
H18 2.021 -0.317 -1.006
H19 2.575 -0.933 0.554
H20 1.486 0.454 0.489
H21 -1.468 -1.602 -0.689
H22 -0.351 -0.764 -1.759
H23 -1.571 0.467 0.791
H24 -0.706 1.593 -1.910
H25 -2.035 2.754 0.628
H26 -2.391 3.312 -1.017

## C=C[C@@H](S/C=C/c1ccccc1)C1CC1

atom x y z
C1 -2.270 1.873 0.611
C2 -1.409 2.308 -0.308
C3 0.070 2.352 -0.108
S4 0.915 1.172 -1.226
C5 0.226 -0.335 -0.680
C6 0.898 -1.495 -0.734
C7 0.348 -2.807 -0.380
C8 1.229 -3.877 -0.195
C9 0.763 -5.134 0.171
C10 -0.599 -5.346 0.352
C11 -1.488 -4.292 0.159
C12 -1.022 -3.038 -0.209
C13 0.639 3.715 -0.402
C14 1.936 4.116 0.236
C15 0.645 4.735 0.698
H16 -1.927 1.521 1.576
H17 -3.334 1.864 0.426
H18 -1.764 2.649 -1.274
H19 0.318 2.071 0.918
H20 -0.801 -0.284 -0.339
H21 1.937 -1.483 -1.045
H22 2.290 -3.715 -0.333
H23 1.462 -5.945 0.313
H24 -0.964 -6.323 0.634
H25 -2.550 -4.452 0.284
H26 -1.730 -2.238 -0.379
H27 0.453 4.077 -1.406
H28 2.406 3.391 0.884
H29 2.617 4.727 -0.336
H30 0.448 5.763 0.437
H31 0.253 4.426 1.656

## N/C=N/CC(N)=O

atom x y z
N1 0.661 2.494 0.803
C2 0.214 1.212 0.970
N3 0.569 0.259 0.210
C4 -0.036 -1.031 0.468
C5 -0.654 -1.665 -0.769
N6 -0.397 -1.023 -1.928
O7 -1.315 -2.683 -0.685
H8 0.610 3.107 1.595
H9 1.471 2.605 0.217
H10 -0.504 1.090 1.784
H11 -0.817 -1.002 1.234
H12 0.731 -1.730 0.807
H13 0.194 -0.212 -1.920
H14 -0.732 -1.422 -2.785